Reaction thermochemistry (computed, gas phase, 298.15 K, ±0.04 eV)

reaction: type | heat of reaction (eV) | Gibbs energy of reaction (eV)
- CC(C)(C)c1cccc(C(=O)CC#N)c1 + nitric acid, O[N+](=O)[O-] -> CC(C)(C)c1ccc([N+](=O)[O-])c(C(=O)CC#N)c1 + water, O: nitration of the aromatic ring with nitric acid | -1.124 | -1.052
- CC(C)(C)c1cccc(C(=O)CC#N)c1 + chlorine, ClCl -> CC(C)(C)c1cccc(C(=O)CC#N)c1Cl + hydrogen chloride, Cl: chlorination of the aromatic ring | -0.916 | -0.878
- CC(C)(C)c1cccc(C(=O)CC(=O)O)c1 + methylamine, CN -> CNC(=O)CC(=O)c1cccc(C(C)(C)C)c1 + water, O: condensation of the acid with methylamine | -0.378 | -0.350
- CC(C)(C)c1cccc(C(=O)CC(=O)O)c1 + hydrogen, [H][H] -> CC(C)(C)c1cccc(C(O)CC(=O)O)c1: hydrogenation of the C=O bond | -0.664 | -0.286